Conformers of C#C[C@@H]1CC[C@@H]([C@H](O)[C@H]2CCCC[C@H]2CO)c2nncnc2C1, computed (isolated molecules, atoms numbered as in the SMILES, hydrogens last, from a machine-learned potential, ±0.004 eV)

| conformer | shape | ΔE (eV) |
| --- | --- | --- |
| 1 | C5-C6-C7-O8 59°; C6-C7-O8-H32 66°; C6-C7-C9-C10 -176°; C13-C14-C15-O16 -65°; C14-C15-O16-H45 174°; C7 on C9 equatorial; C15 on C14 axial; hydrogen bond O8-H···N18 2.05 Å | 0.000 |
| 2 | C5-C6-C7-O8 -53°; C6-C7-O8-H32 163°; C6-C7-C9-C10 67°; C13-C14-C15-O16 -159°; C14-C15-O16-H45 170°; C7 on C9 equatorial; C15 on C14 axial; hydrogen bond O8-H···O16 1.82 Å | 0.096 |
| 3 | C5-C6-C7-O8 62°; C6-C7-O8-H32 169°; C6-C7-C9-C10 149°; C13-C14-C15-O16 -179°; C14-C15-O16-H45 69°; C7 on C9 axial; C15 on C14 equatorial | 0.187 |
| 4 | C5-C6-C7-O8 65°; C6-C7-O8-H32 80°; C6-C7-C9-C10 147°; C13-C14-C15-O16 -178°; C14-C15-O16-H45 170°; C7 on C9 axial; C15 on C14 equatorial | 0.218 |
| 5 | C5-C6-C7-O8 -49°; C6-C7-O8-H32 164°; C6-C7-C9-C10 69°; C13-C14-C15-O16 -173°; C14-C15-O16-H45 -57°; hydrogen bond O16-H···N18 2.14 Å | 0.241 |